Computed reaction thermochemistry (gas phase, 298.15 K, ±2 kJ/mol):

reaction	type	ΔH (kJ/mol)	Gibbs energy of reaction (kJ/mol)	log10 K
CC#CP(C)C + methane (C) → dimethylphosphinoacetylene (C#CP(C)C) + ethane (CC)	exchange of groups with methane	31.9	33.0	-5.8
CC#CP(C)C + chlorine (ClCl) → CC#CP(C)CCl + hydrogen chloride (Cl)	chlorination of a saturated carbon	-110.3	-107.9	18.9
CON1CCN(N)CC1 + chlorine (ClCl) → CON1CCN(N)CC1Cl + hydrogen chloride (Cl)	chlorination of a saturated carbon	-125.6	-122.2	21.4
CON1CCN(N)CC1 + chlorine (ClCl) → CON1CCN(N)C(Cl)C1 + hydrogen chloride (Cl)	chlorination of a saturated carbon	-130.4	-127.7	22.4
NC(N)C(=O)NCO + methane (C) → CC(N)N + O=CNCO	exchange of groups with methane	44.5	34.9	-6.1
NC(N)C(=O)NCO + methane (C) → CC(=O)NCO + NCN	exchange of groups with methane	31.8	20.9	-3.7
C=CCC(O)CC(C)C + 1,3-butadiene (C=CC=C) → CC(C)CC(O)CC1CC=CCC1	Diels-Alder reaction with 1,3-butadiene	-160.2	-98.0	17.2
C=CCC(O)CC(C)C + bromine (BrBr) → CC(C)CC(O)CC(Br)CBr	addition of bromine to the C=C bond	-126.1	-77.3	13.5
Nc1ncc(Br)nn1 + chlorine (ClCl) → Nc1nnc(Br)c(Cl)n1 + hydrogen chloride (Cl)	chlorination of the aromatic ring	-120.6	-118.3	20.7
Nc1ncc(Br)nn1 + hydrogen chloride (Cl) → Nc1ncc(Cl)nn1 + hydrogen bromide (Br)	exchange of bromine for chlorine	3.5	3.6	-0.6
CC(=O)C=CC=O + hydrogen bromide (Br) → CC(=O)CC(Br)C=O	addition of hydrogen bromide to the C=C bond	-61.5	-16.6	2.9
CC(=O)C=CC=O + hydrogen chloride (Cl) → CC(=O)CC(Cl)C=O	addition of hydrogen chloride to the C=C bond	-50.6	-6.1	1.1
C#CCOC(=O)C(C)O + chlorine (ClCl) → C#CCOC(=O)C(C)(O)Cl + hydrogen chloride (Cl)	chlorination of a saturated carbon	-133.6	-129.1	22.6
C#CCOC(=O)C(C)O → C#CCOC(=O)C(C)=O + hydrogen ([H][H])	loss of hydrogen from the alcohol	90.2	52.0	-9.1
CCCC(=O)COOC + water (O) → CCCC(O)(O)COOC	hydration of the carbonyl group	-19.1	29.8	-5.2
CCCC(=O)COOC + methane (C) → CCCC=O + CCOOC	exchange of groups with methane	33.0	23.0	-4.0